Bonds broken and formed, computed (isolated molecules, 298.15 K, bond dissociation enthalpies in kJ/mol, machine-learned potential, ±2 kJ/mol):

NC(Br)C(=O)NC[N+](=O)[O-] + hydrogen, [H][H] → CNC(=O)C(N)Br + O=[NH+][O-]; broken C-N in NC(Br)C(=O)NC[N+](=O)[O-] 226, H-H in hydrogen, [H][H] 435; formed C-H in CNC(=O)C(N)Br 394, N-H in O=[NH+][O-] 294; ΔH 661 - 688 = -27 kJ/mol